**Isomers (calculated, gas phase, 298.15 K, ±1 kJ/mol)**

**C10H11NO3**

isomer: ΔH relative to the lowest isomer listed (kJ/mol)
N#Cc1ccc([C@H](O)[C@H](O)CO)cc1: 3
N#Cc1ccc([C@H](O)[C@@H](O)CO)cc1: 0

**C8H14ClNO3**

CO[C@]1(Cl)CCCN1C[C@H](O)C=O: 0
CO[C@]1(Cl)CCCN1C[C@@H](O)C=O: 5

**C12H21N5O**

CN[C@H]1CCC[C@H]2C[C@H]([C@H](O)n3cnnn3)C[C@@H]21: 1
CN[C@H]1CCC[C@H]2C[C@@H]([C@@H](O)n3cnnn3)C[C@H]21: 3
CN[C@H]1CCC[C@H]2C[C@@H]([C@H](O)n3cnnn3)C[C@H]21: 0
CN[C@H]1CCC[C@H]2C[C@H]([C@@H](O)n3cnnn3)C[C@H]21: 1

**C14H26NP**

CP(C)[C@H]1CC[C@H]2CCNC[C@@]23CCC[C@@H]13: 8
CP(C)[C@H]1CC[C@H]2CCNC[C@]23CCC[C@@H]13: 21
CP(C)[C@H]1CC[C@@H]2CCNC[C@]23CCC[C@H]13: 0
CP(C)[C@H]1CC[C@H]2CCNC[C@@]23CCC[C@H]13: 63